Reaction enthalpies from bond strengths (computed, gas phase, 298.15 K, bond dissociation enthalpies in kJ/mol, from a machine-learned potential, ±2 kJ/mol)

N#CCC(=O)CC(N)=O + hydrogen peroxide (OO) → N#CO + NC(=O)CC(=O)CO: ΔH -189.9 kJ/mol
  broken: C-C in N#CCC(=O)CC(N)=O 466.8, O-O in hydrogen peroxide (OO) 209.5
  formed: C-O in N#CO 491.9, C-O in NC(=O)CC(=O)CO 374.3

OC([SiH3])Cc1ccc(F)cc1 + ammonia (N) → NC(O)[SiH3] + Cc1ccc(F)cc1: ΔH 26.3 kJ/mol
  broken: C-C in OC([SiH3])Cc1ccc(F)cc1 290.7, N-H in ammonia (N) 448.6
  formed: C-N in NC(O)[SiH3] 337.9, C-H in Cc1ccc(F)cc1 375.1